Bond strengths of CCCC=CCN=[N+]=[N-], calculated (gas phase, 298.15 K, machine-learned potential, ±0.5 kcal/mol)

bond  radicals formed                                 bond dissociation enthalpy (kcal/mol)
C-C   methyl radical ([CH3]) + [CH2]CC=CCN=[N+]=[N-]  90.2
C-C   ethyl radical ([CH2]C) + [CH2]C=CCN=[N+]=[N-]   75.1
C-C   [CH2]CC + [CH]=CCN=[N+]=[N-]                    102.0
C-C   [CH]=CCCC + [CH2]N=[N+]=[N-]                    93.5
C-N   [CH2]C=CCCC + [N]=[N+]=[N-]                     58.3
C-H   [CH2]CCC=CCN=[N+]=[N-] + hydrogen atom ([H])    101.4
C-H   C[CH]CC=CCN=[N+]=[N-] + hydrogen atom ([H])     98.9
C-H   CC[CH]C=CCN=[N+]=[N-] + hydrogen atom ([H])     86.1
C-H   CCC[C]=CCN=[N+]=[N-] + hydrogen atom ([H])      108.3
C-H   CCCC=[C]CN=[N+]=[N-] + hydrogen atom ([H])      110.2
C-H   CCCC=C[CH]N=[N+]=[N-] + hydrogen atom ([H])     80.1